Reaction energies (calculated, gas phase, 298.15 K, ±0.6 kcal/mol):

{"reaction": "N#CC#CCC1CC1 + C = C#N + CC#CCC1CC1", "type": "exchange of groups with methane", "reaction_enthalpy_kcal_per_mol": 7.0, "delta_g_kcal_per_mol": 6.0}
{"reaction": "N#CC#CCC1CC1 + O = NC(=O)C#CCC1CC1", "type": "addition of water to the C≡N bond", "reaction_enthalpy_kcal_per_mol": -15.4, "delta_g_kcal_per_mol": -5.2}
{"reaction": "N#CC#CCC1CCC1 + C = CC#CC#N + CC1CCC1", "type": "exchange of groups with methane", "reaction_enthalpy_kcal_per_mol": 2.9, "delta_g_kcal_per_mol": 1.6}
{"reaction": "N#CC#CCC1CCC1 + ClCl = N#CC#CCC1CC(Cl)C1 + Cl", "type": "chlorination of a saturated carbon", "reaction_enthalpy_kcal_per_mol": -31.3, "delta_g_kcal_per_mol": -30.7}
{"reaction": "N#CCC#CCBr + N = N#CCC#CCN + Br", "type": "exchange of bromine for amino", "reaction_enthalpy_kcal_per_mol": 2.7, "delta_g_kcal_per_mol": 3.1}
{"reaction": "N#CCC#CCBr + C = CC#CCBr + CC#N", "type": "exchange of groups with methane", "reaction_enthalpy_kcal_per_mol": -4.0, "delta_g_kcal_per_mol": -5.7}
{"reaction": "N#CCC#CCC(N)=O + C = C#CCC#N + CCC(N)=O", "type": "exchange of groups with methane", "reaction_enthalpy_kcal_per_mol": 7.1, "delta_g_kcal_per_mol": 4.8}
{"reaction": "N#CCC#CCC(N)=O + [H][H] = N#CCC=CCC(N)=O", "type": "hydrogenation of the C#C bond to C=C", "reaction_enthalpy_kcal_per_mol": -42.1, "delta_g_kcal_per_mol": -32.0}
{"reaction": "N#CCC#CCF + ClCl = N#CC(Cl)C#CCF + Cl", "type": "chlorination of a saturated carbon", "reaction_enthalpy_kcal_per_mol": -20.1, "delta_g_kcal_per_mol": -19.7}
{"reaction": "N#CCC#CCF + C = CC#CCF + CC#N", "type": "exchange of groups with methane", "reaction_enthalpy_kcal_per_mol": -4.2, "delta_g_kcal_per_mol": -5.7}
{"reaction": "N#CCC#CCO + O = NC(=O)CC#CCO", "type": "addition of water to the C≡N bond", "reaction_enthalpy_kcal_per_mol": -22.1, "delta_g_kcal_per_mol": -10.8}
{"reaction": "N#CCC#CCO + C = CC#CCC#N + CO", "type": "exchange of groups with methane", "reaction_enthalpy_kcal_per_mol": 1.9, "delta_g_kcal_per_mol": -0.2}